Geometry (calculated, gas phase, Å, at the energy minimum)

19
C6H9N3O
H -0.435 -4.307 0.031
H -0.307 -0.187 -1.938
H 0.447 2.310 -2.142
H -0.216 -1.355 1.527
H 1.262 4.117 -0.187
C 0.670 2.087 0.067
H -0.910 -3.470 1.522
O -0.864 -2.110 -1.470
C 0.040 0.053 0.094
C -1.062 -3.522 0.447
H -2.098 -3.779 0.239
H 2.106 3.267 1.111
N -0.304 -1.219 0.535
C -0.741 -2.234 -0.261
N -0.012 0.429 -1.198
C 0.395 1.750 -1.227
C 1.146 3.387 0.611
H 0.440 3.781 1.341
N 0.443 1.003 0.899
SMILES: CC(=O)Nc1nc(C)c[nH]1

16
C6H5NO3S
C 0.421 0.512 0.157
H 3.065 -0.229 -1.438
H 0.598 -0.424 2.107
O 1.211 0.548 -0.952
C -0.895 1.197 0.047
C -1.868 0.371 -0.746
H 3.009 -1.263 1.090
O -2.362 -0.960 1.071
S -2.661 0.742 -2.081
C 1.010 -0.221 1.135
H -0.795 2.161 -0.446
H -1.302 1.342 1.047
O -1.948 -1.964 -0.815
C 2.263 -0.663 0.601
C 2.329 -0.170 -0.659
N -2.076 -0.980 -0.118
SMILES: O=[N+]([O-])C(=S)Cc1ccco1

11
C2H6OS2
O 0.448 1.065 -0.992
S 2.225 0.817 1.019
H -0.173 1.071 0.899
H -1.503 -0.782 -1.120
H 1.115 0.632 -1.537
C -1.420 -1.244 -0.140
C 0.574 0.554 0.301
H 2.219 2.135 0.788
H -1.719 -2.287 -0.203
S 0.294 -1.230 0.412
H -2.060 -0.731 0.574
SMILES: CS[C@H](O)S

21
C6H11FN2O
C 0.129 -0.763 0.187
H 0.401 1.770 -2.938
H -0.372 -1.709 -0.037
H -2.606 -0.708 0.329
N 1.171 0.881 -1.271
C -0.701 -0.017 1.199
H 1.983 -1.648 0.203
N 1.488 -0.921 0.702
C -2.192 -0.107 1.124
H 1.449 -1.196 1.675
C 1.362 1.618 -2.459
C 0.125 0.014 -1.126
H -2.760 0.776 1.372
H 1.909 0.797 -0.588
H -1.386 -1.884 2.180
O -0.776 -0.101 -1.930
H 1.865 2.557 -2.246
F 2.173 0.925 -3.352
C -1.457 -0.807 2.233
H -0.276 0.927 1.515
H -1.529 -0.402 3.230
SMILES: N[C@H](C(=O)NCF)C1CC1

22
C8H10O4
H -0.021 -0.390 1.328
O 0.607 2.664 0.129
H -1.157 1.527 2.614
H 1.255 -2.288 -1.146
C -0.208 -0.696 -1.308
H 1.545 2.549 0.315
H 1.541 0.457 -1.142
H 2.087 0.805 2.306
C -0.922 -2.811 -1.445
H -1.040 1.504 0.092
C 0.044 1.370 0.098
H -0.958 -3.885 -1.478
O 0.658 1.628 3.488
C 0.441 0.606 1.358
O -1.563 -0.673 -1.479
H -3.028 -2.119 -1.707
H 0.236 1.258 -2.020
C -1.975 -1.969 -1.562
C 0.463 0.619 -1.167
O 1.841 0.507 1.419
C 0.233 -1.979 -1.275
C -0.077 1.315 2.582
SMILES: O=C[C@H](O)[C@@H](O)Cc1ccco1

26
C10H14O2
C 0.990 0.001 1.794
H 2.238 1.683 1.092
C 1.667 0.829 0.744
H -0.789 2.037 0.967
H -0.428 0.209 3.398
O -2.155 -0.616 -3.372
C -1.166 1.389 1.757
H -0.071 -1.932 1.911
H -1.062 0.497 -1.418
H 2.106 1.236 -1.260
H -1.854 1.969 2.370
C 0.282 -1.480 -0.098
C -0.992 -1.065 -2.855
H -1.730 0.583 1.286
C 0.354 -1.223 1.208
O -0.575 -2.172 -3.071
C -0.026 0.835 2.599
C 1.593 0.582 -0.563
H -0.188 -2.391 -0.445
C -0.313 -0.009 -2.028
H 0.509 1.656 3.082
C 0.819 -0.559 -1.155
H 1.752 -0.325 2.512
H 1.475 -1.134 -1.816
H -2.508 -1.336 -3.910
H 0.071 0.737 -2.729
SMILES: CC[C@@H]1C=C[C@H](CC(=O)O)C=C1